## Computed proton affinities (gas phase, 298.15 K, machine-learned potential, ±2 kJ/mol)

### COc1cnccc1C(C)(C)C

ion formed: atom, proton affinity (kJ/mol)
COc1c[nH+]ccc1C(C)(C)C: N, 965
C[OH+]c1cnccc1C(C)(C)C: O, 780

### C=C(C)CC(=O)SC

C=C(C)CC(=[OH+])SC: O, 861
C=C(C)CC(=O)[SH+]C: S, 804

### C#Cc1cnccc1N(C)C

C#Cc1c[nH+]ccc1N(C)C: N, 989
C#Cc1cnccc1[NH+](C)C: N, 922